## Computed geometry (isolated molecules, Å, at the energy minimum)

17
C5H7NO4
O -2.384 1.834 -0.632
C 0.528 -1.467 0.381
O 2.281 0.580 1.887
H -1.648 -0.635 -1.459
C -1.123 -0.187 -0.612
H 0.810 -1.812 1.372
O 0.352 1.461 1.426
O -0.856 -1.181 0.374
H 2.224 -0.290 -0.364
C 0.233 0.390 -1.054
C 1.202 -0.163 -0.025
H 0.218 1.475 -1.098
H 0.780 -2.235 -0.357
N 1.289 0.713 1.190
H -2.383 0.656 1.015
H 0.517 0.003 -2.030
C -2.042 0.860 -0.012
SMILES: O=C[C@H]1C[C@@H]([N+](=O)[O-])CO1

27
C13H13N
H -1.445 -1.328 1.681
C -0.025 2.978 3.109
C 0.490 2.804 1.853
C -0.841 -0.589 1.166
H -0.534 -3.205 -2.634
C -0.367 -0.857 -0.097
C 0.710 1.313 -0.138
C 0.232 1.597 1.159
H 1.121 -1.672 -3.643
H -1.668 -2.505 -0.480
H 1.085 3.580 1.392
H 0.157 3.892 3.658
H -1.241 -1.599 -2.726
C -0.455 -2.189 -2.247
H -1.631 0.193 3.642
H 1.915 0.311 -2.281
C -1.027 0.929 3.121
H 1.313 2.055 -0.648
H 0.269 0.443 -2.861
C -0.556 0.629 1.817
C 0.900 -1.581 -2.579
C 0.422 0.122 -0.766
C 0.915 -0.113 -2.175
H 1.681 -2.124 -2.040
N -0.782 2.049 3.757
C -0.655 -2.195 -0.738
H 0.018 -2.939 -0.301
SMILES: c1cc2cc3c(cc2cn1)CCCC3

20
C6H12NP
H -0.476 -3.094 -0.067
C -0.564 1.344 0.541
C 0.629 0.850 2.677
H 0.556 -0.219 2.541
H -0.704 3.154 0.010
H -0.109 -0.128 -2.564
C -0.150 -2.528 -0.939
H -1.012 -2.323 -1.576
H 0.559 -3.144 -1.491
N -0.956 2.219 -0.311
H 0.253 2.778 1.948
H 1.185 0.872 -1.888
C -0.824 -0.100 0.231
C 0.841 -0.151 -2.029
H -1.609 -0.147 -0.524
H 1.581 -0.683 -2.627
C 0.138 1.712 1.783
H -1.159 -0.631 1.124
H 1.136 1.202 3.563
P 0.685 -0.983 -0.401
SMILES: C=CC(=N)CP(C)C

23
C9H9N3O2
C -0.867 -1.812 0.596
O 2.660 3.437 -0.240
C -0.524 2.144 -1.438
H 0.994 -1.478 1.494
H -1.761 -3.715 0.540
C -1.377 1.059 -1.342
O 1.148 4.319 -1.632
N 0.266 -1.119 0.903
N 0.123 -3.774 1.605
C 0.688 2.185 -0.722
H -1.720 -2.975 2.134
N -1.655 -1.188 -0.244
H -0.045 -4.519 2.266
H 2.014 1.203 0.647
H 0.563 -4.192 0.797
H 1.822 5.009 -1.607
C 1.605 3.342 -0.819
C -1.138 -3.138 1.226
C 0.215 0.063 0.198
C -1.001 0.003 -0.511
H -0.781 2.980 -2.070
C 1.079 1.142 0.110
H -2.307 1.022 -1.890
SMILES: NCc1nc2ccc(C(=O)O)cc2[nH]1

16
C5H9FO
C -1.043 1.546 0.751
H -0.828 -1.155 0.545
H -1.316 2.568 0.536
C 0.573 -1.508 -1.042
H 0.755 -1.167 -2.062
H -0.015 1.245 -1.201
H -1.737 0.997 1.370
H 1.597 -1.241 0.591
H -1.468 -0.876 -1.062
C -0.586 -0.735 -0.433
O 1.792 -1.325 -0.345
C 0.395 1.221 0.940
H 1.156 1.983 0.887
H 0.313 -2.570 -1.089
C -0.290 0.734 -0.287
F 0.701 0.284 1.903
SMILES: OCC[C@H]1C[C@H]1F

16
C5H9FO
F 2.137 -0.106 1.560
C 1.389 -0.549 0.501
C 0.595 -1.789 0.696
H 0.652 -2.244 1.672
O 0.187 2.096 -0.960
C -0.907 -0.063 -0.601
C -1.054 1.442 -0.752
H 1.877 -0.353 -0.442
H -1.660 1.674 -1.625
H -1.902 -0.510 -0.530
C -0.093 -0.439 0.608
H -1.564 1.856 0.125
H -0.436 -0.466 -1.500
H 0.501 -2.469 -0.137
H -0.444 -0.054 1.557
H 0.723 1.974 -0.174
SMILES: OCC[C@H]1C[C@@H]1F